Bond dissociation enthalpy by substituent, computed (isolated molecules, 298.15 K, ±0.5 kcal/mol)

substituent	molecule	product	bond dissociation enthalpy (kcal/mol)
benzyl	C=CC(Br)CCc1ccccc1	C=C[C](Br)CCc1ccccc1 + [H]	84.2
H	C=CC(C)Br	C=C[C](C)Br + [H]	85.0
methyl	C=CC(Br)CC	C=C[C](Br)CC + [H]	85.2
vinyl	C=CCC(Br)C=C	C=CC[C](Br)C=C + [H]	85.4
carboxymethyl	C=CC(Br)CCC(=O)O	C=C[C](Br)CCC(=O)O + [H]	85.9

substituent	molecule	product	bond dissociation enthalpy (kcal/mol)
chloro	CN(C)c1cccc(C(=O)CCl)c1	CN(C)c1c[c]ccc1 + O=[C]CCl	97.9
cyclopropyl	CN(C)c1cccc(C(=O)CC2CC2)c1	CN(C)c1c[c]ccc1 + O=[C]CC1CC1	98.0
isopropyl	CC(C)CC(=O)c1cccc(N(C)C)c1	CC(C)C[C]=O + CN(C)c1c[c]ccc1	98.0
ethynyl	C#CCC(=O)c1cccc(N(C)C)c1	C#CC[C]=O + CN(C)c1c[c]ccc1	99.1
formyl	CN(C)c1cccc(C(=O)CC=O)c1	CN(C)c1c[c]ccc1 + O=[C]CC=O	99.4

substituent	molecule	product	bond dissociation enthalpy (kcal/mol)
H	COCC1C=CC1	COCC1[C]=CC1 + [H]	111.5
4-pyridyl	COCC1C=C(c2ccncc2)C1	COCC1[C]=C(c2ccncc2)C1 + [H]	111.6
difluoromethyl	COCC1C=C(C(F)F)C1	COCC1[C]=C(C(F)F)C1 + [H]	112.2
cyano	COCC1C=C(C#N)C1	COCC1[C]=C(C#N)C1 + [H]	113.0
bromo	COCC1C=C(Br)C1	COCC1[C]=C(Br)C1 + [H]	114.1